Bond dissociation enthalpies (calculated, gas phase, 298.15 K, ±0.5 kcal/mol)

CC(S)CCS(C)(=O)=O:

bond  radicals formed                             bond dissociation enthalpy (kcal/mol)
C-S   CC(S)CC[S](=O)=O + methyl radical, [CH3]    71.7
C-S   [CH2]CC(C)S + C[S](=O)=O                    72.8
C-S   C[CH]CCS(C)(=O)=O + sulfanyl radical, [SH]  74.9
C-C   C[CH]S + [CH2]CS(C)(=O)=O                   83.2
C-C   methyl radical, [CH3] + CS(=O)(=O)CC[CH]S   84.4
S-H   CC([S])CCS(C)(=O)=O + hydrogen atom, [H]    87.6
C-C   [CH2]C(C)S + [CH2]S(C)(=O)=O                92.3
C-H   C[C](S)CCS(C)(=O)=O + hydrogen atom, [H]    93.3
C-H   CC(S)[CH]CS(C)(=O)=O + hydrogen atom, [H]   97.1
C-H   CC(S)C[CH]S(C)(=O)=O + hydrogen atom, [H]   100.1
C-H   [CH2]C(S)CCS(C)(=O)=O + hydrogen atom, [H]  101.5
C-H   [CH2]S(=O)(=O)CCC(C)S + hydrogen atom, [H]  104.7

CCC(C)C=[N+]=[N-]:

bond  radicals formed                               bond dissociation enthalpy (kcal/mol)
C-C   ethyl radical, [CH2]C + C[CH]C=[N+]=[N-]      62.0
C-C   CC[CH]C=[N+]=[N-] + methyl radical, [CH3]     63.3
C-H   CC[C](C)C=[N+]=[N-] + hydrogen atom, [H]      71.6
C-C   C[CH]CC + [CH]=[N+]=[N-]                      84.8
C-C   methyl radical, [CH3] + [CH2]C(C)C=[N+]=[N-]  90.3
C-H   CCC(C)[C]=[N+]=[N-] + hydrogen atom, [H]      95.5
C-H   C[CH]C(C)C=[N+]=[N-] + hydrogen atom, [H]     99.3
C-H   [CH2]CC(C)C=[N+]=[N-] + hydrogen atom, [H]    101.7
C-H   [CH2]C(C=[N+]=[N-])CC + hydrogen atom, [H]    101.8

CCC(C)CCBr:

bond  radicals formed                        bond dissociation enthalpy (kcal/mol)
C-Br  [CH2]CC(C)CC + bromine atom, [Br]      71.6
C-C   C[CH]CC + [CH2]CBr                     85.4
C-C   ethyl radical, [CH2]C + C[CH]CCBr      86.9
C-C   CC[CH]CCBr + methyl radical, [CH3]     88.2
C-C   methyl radical, [CH3] + [CH2]C(C)CCBr  89.1
C-C   [CH2]C(C)CC + [CH2]Br                  89.8
C-H   CCC(C)[CH]CBr + hydrogen atom, [H]     95.5
C-H   CC[C](C)CCBr + hydrogen atom, [H]      97.0
C-H   CCC(C)C[CH]Br + hydrogen atom, [H]     98.2
C-H   C[CH]C(C)CCBr + hydrogen atom, [H]     98.7
C-H   [CH2]CC(C)CCBr + hydrogen atom, [H]    100.8
C-H   [CH2]C(CC)CCBr + hydrogen atom, [H]    101.2

CCC(C)CCC#N:

bond  radicals formed                         bond dissociation enthalpy (kcal/mol)
C-C   [CH2]C(C)CC + [CH2]C#N                  83.4
C-C   ethyl radical, [CH2]C + C[CH]CCC#N      87.0
C-C   CC[CH]CCC#N + methyl radical, [CH3]     88.1
C-C   C[CH]CC + [CH2]CC#N                     88.8
C-C   methyl radical, [CH3] + [CH2]C(C)CCC#N  89.0
C-H   CCC(C)C[CH]C#N + hydrogen atom, [H]     92.8
C-H   CC[C](C)CCC#N + hydrogen atom, [H]      97.1
C-H   C[CH]C(C)CCC#N + hydrogen atom, [H]     98.3
C-H   CCC(C)[CH]CC#N + hydrogen atom, [H]     99.8
C-H   [CH2]CC(C)CCC#N + hydrogen atom, [H]    100.8
C-H   [CH2]C(CC)CCC#N + hydrogen atom, [H]    101.1
C-C   [CH2]CC(C)CC + [C]#N                    121.6

CCC(C)CCC(=O)O:

bond  radicals formed                            bond dissociation enthalpy (kcal/mol)
C-C   [CH2]C(C)CC + [CH2]C(=O)O                  85.5
C-C   ethyl radical, [CH2]C + C[CH]CCC(=O)O      86.3
C-C   C[CH]CC + [CH2]CC(=O)O                     86.9
C-C   CC[CH]CCC(=O)O + methyl radical, [CH3]     87.6
C-C   methyl radical, [CH3] + [CH2]C(C)CCC(=O)O  88.8
C-C   [CH2]CC(C)CC + O=[C]O                      92.9
C-H   CCC(C)C[CH]C(=O)O + hydrogen atom, [H]     93.0
C-H   CC[C](C)CCC(=O)O + hydrogen atom, [H]      97.0
C-H   C[CH]C(C)CCC(=O)O + hydrogen atom, [H]     97.7
C-H   CCC(C)[CH]CC(=O)O + hydrogen atom, [H]     98.7
C-H   [CH2]C(CC)CCC(=O)O + hydrogen atom, [H]    100.7
C-H   [CH2]CC(C)CCC(=O)O + hydrogen atom, [H]    101.0
O-H   CCC(C)CCC([O])=O + hydrogen atom, [H]      109.1
C-O   CCC(C)CC[C]=O + hydroxyl radical, [OH]     109.2

CCC(C)CCC(=O)OC:

bond  radicals formed                             bond dissociation enthalpy (kcal/mol)
C-C   [CH2]C(C)CC + [CH2]C(=O)OC                  85.7
C-C   ethyl radical, [CH2]C + C[CH]CCC(=O)OC      86.7
C-C   C[CH]CC + [CH2]CC(=O)OC                     87.2
C-O   CCC(C)CCC([O])=O + methyl radical, [CH3]    87.3
C-C   CC[CH]CCC(=O)OC + methyl radical, [CH3]     87.7
C-C   methyl radical, [CH3] + [CH2]C(C)CCC(=O)OC  89.0
C-H   CCC(C)C[CH]C(=O)OC + hydrogen atom, [H]     93.3
C-C   [CH2]CC(C)CC + CO[C]=O                      93.9
C-H   CC[C](C)CCC(=O)OC + hydrogen atom, [H]      96.8
C-H   C[CH]C(C)CCC(=O)OC + hydrogen atom, [H]     98.5
C-H   CCC(C)[CH]CC(=O)OC + hydrogen atom, [H]     99.0
C-H   [CH2]OC(=O)CCC(C)CC + hydrogen atom, [H]    99.5
C-O   CCC(C)CC[C]=O + methoxy radical, C[O]       100.3
C-H   [CH2]C(CC)CCC(=O)OC + hydrogen atom, [H]    101.0
C-H   [CH2]CC(C)CCC(=O)OC + hydrogen atom, [H]    101.2